Calculated positions (Å) and forces (kcal/mol/Å, ±0.2), one bond to hydrogen stretched or pressed. Atoms in the order of the SMILES, hydrogens last

molecule	bond	relaxed length (Å)	length (Å)	force on H, away from its neighbour (kcal/mol/Å)	energy above the relaxed shape (kcal/mol)
N#CC/C=C/N=[N+]=[N-]	C4–H11	1.081	1.406	-110.5	24.1

## N#CC/C=C/N=[N+]=[N-]

{"atoms": ["N", "C", "C", "C", "C", "N", "N", "N", "H", "H", "H", "H"],
 "positions": [[2.066, -0.448, 2.014], [1.811, 0.2, 1.091], [1.452, 0.998, -0.08], [0.109, 0.638, -0.648], [-0.684, -0.308, -0.148], [-1.929, -0.573, -0.756], [-2.597, -1.466, -0.22], [-3.307, -2.257, 0.169], [2.23, 0.866, -0.833], [1.472, 2.051, 0.207], [-0.309, 1.362, -1.778], [-0.41, -0.896, 0.721]],
 "forces": [[-0.3, 1.1, -1.5], [-0.5, -1.9, 1.8], [-1.0, 4.1, -5.4], [-26.1, 49.6, -75.6], [-5.4, 4.7, -9.5], [1.0, 0.5, 0.2], [-0.5, -0.8, 0.7], [-0.5, -0.6, 0.2], [0.0, 0.0, 0.0], [0.0, 0.0, 0.0], [32.0, -57.5, 88.8], [1.4, 0.7, 0.3]]}